Computed bond dissociation enthalpy by substituent (gas phase, 298.15 K, ±0.5 kcal/mol):

substituent: molecule | product | bond dissociation enthalpy (kcal/mol)
- amino: NCN(C=O)Cc1ccc(F)cc1 | NC[N]C=O + [CH2]c1ccc(F)cc1 | 81.6
- H: CN(C=O)Cc1ccc(F)cc1 | C[N]C=O + [CH2]c1ccc(F)cc1 | 81.9
- carboxy: O=CN(CC(=O)O)Cc1ccc(F)cc1 | O=C[N]CC(=O)O + [CH2]c1ccc(F)cc1 | 83.2
- chloromethyl: O=CN(CCCl)Cc1ccc(F)cc1 | O=C[N]CCCl + [CH2]c1ccc(F)cc1 | 83.5
- oxiranyl: O=CN(Cc1ccc(F)cc1)CC1CO1 | O=C[N]CC1CO1 + [CH2]c1ccc(F)cc1 | 83.6
- 2-thienyl: O=CN(Cc1ccc(F)cc1)Cc1cccs1 | O=C[N]Cc1cccs1 + [CH2]c1ccc(F)cc1 | 83.9

- cyano: N#CCC(Cl)Cl | N#CC[CH]Cl + [Cl] | 78.5
- fluoro: FCC(Cl)Cl | FC[CH]Cl + [Cl] | 78.7
- carboxy: O=C(O)CC(Cl)Cl | O=C(O)C[CH]Cl + [Cl] | 78.9
- H: CC(Cl)Cl | C[CH]Cl + [Cl] | 79.6
- methoxy: COCC(Cl)Cl | COC[CH]Cl + [Cl] | 79.6
- 2-hydroxyethyl: OCCCC(Cl)Cl | OCCC[CH]Cl + [Cl] | 79.9
- ethyl: CCCC(Cl)Cl | CCC[CH]Cl + [Cl] | 79.9
- aminomethyl: NCCC(Cl)Cl | NCC[CH]Cl + [Cl] | 80.3
- 2-furyl: ClC(Cl)Cc1ccco1 | [Cl] + Cl[CH]Cc1ccco1 | 80.4
- hydroxymethyl: OCCC(Cl)Cl | OCC[CH]Cl + [Cl] | 80.5